Geometry and vibrations, computed (gas phase, Å, at the energy minimum)

NCc1ocnc1C(=O)CS(=O)(=O)[C@@H]1N[C@H]2[C@@H](Cl)CC[C@H]2N1, C12H17ClN4O4S:

39
C12H17ClN4O4S
N 2.99 -1.35 3.65
C 3.47 0.03 3.72
C 2.32 0.95 3.90
O 2.14 1.53 5.12
C 1.02 2.29 4.97
N 0.48 2.25 3.81
C 1.31 1.38 3.09
C 1.09 1.01 1.70
O 1.83 0.22 1.13
C -0.08 1.64 0.99
S -1.29 0.41 0.54
O -1.46 -0.50 1.64
O -2.44 1.11 0.02
C -0.52 -0.52 -0.84
N -0.31 0.39 -1.92
C -1.47 0.30 -2.81
C -1.12 -0.07 -4.27
Cl 0.45 0.55 -4.83
C -1.22 -1.59 -4.33
C -2.48 -1.84 -3.51
C -2.31 -0.91 -2.30
N -1.43 -1.53 -1.30
H 3.78 -1.98 3.61
H 2.49 -1.47 2.77
H 4.13 0.13 4.58
H 4.02 0.35 2.82
H 0.69 2.84 5.84
H -0.61 2.36 1.61
H 0.24 2.10 0.05
H 0.41 -0.92 -0.43
H 0.56 0.19 -2.41
H -2.03 1.23 -2.77
H -1.86 0.38 -4.93
H -0.36 -2.04 -3.84
H -1.27 -1.96 -5.35
H -3.37 -1.55 -4.08
H -2.60 -2.88 -3.20
H -3.26 -0.58 -1.88
H -1.94 -1.99 -0.55

Frequencies (harmonic, cm-1): 10, 17, 33, 44, 52, 61, 95, 118, 130, 149, 159, 175, 186, 208, 223, 254, 264, 285, 303, 335, 368, 387, 402, 411, 420, 492, 501, 518, 563, 594, 608, 638, 660, 682, 689, 735, 743, 759, 784, 815, 838, 853, 856, 864, 873, 912, 918, 942, 946, 971, 985, 995, 1008, 1012, 1053, 1072, 1075, 1112, 1118, 1122, 1137, 1166, 1170, 1180, 1193, 1206, 1213, 1254, 1266, 1270, 1284, 1288, 1295, 1314, 1322, 1337, 1341, 1355, 1359, 1370, 1372, 1386, 1388, 1437, 1439, 1451, 1458, 1488, 1497, 1501, 1562, 1636, 1666, 1720, 3016, 3046, 3066, 3079, 3080, 3092, 3106, 3108, 3116, 3120, 3132, 3154, 3289, 3497, 3535, 3549, 3585
Zero-point energy: 193.4 kcal/mol
Entropy at 298.15 K (vibrations below 60 cm^-1 counted as 60): 628.3 J/(mol K)
Rotational constants (GHz): 0.533, 0.114, 0.108

C#CC/C=C(/[SiH3])C1CC1, C8H12Si:

21
C8H12Si
C 3.42 -1.37 -0.69
C 2.24 -1.40 -0.96
C 0.81 -1.43 -1.25
C -0.01 -1.37 0.02
C -0.80 -0.35 0.39
Si -1.79 -0.50 1.96
C -0.95 0.91 -0.41
C 0.25 1.71 -0.83
C -0.66 2.24 0.24
H 4.45 -1.34 -0.46
H 0.57 -2.36 -1.78
H 0.55 -0.61 -1.91
H 0.07 -2.24 0.66
H -3.23 -0.28 1.68
H -1.37 0.52 2.95
H -1.60 -1.84 2.54
H -1.79 0.91 -1.09
H 1.22 1.35 -0.53
H 0.22 2.19 -1.80
H -0.28 2.22 1.25
H -1.30 3.07 0.01

Frequencies (harmonic, cm-1): 31, 71, 79, 127, 169, 194, 217, 281, 321, 348, 403, 468, 565, 638, 645, 649, 679, 708, 799, 823, 873, 877, 927, 944, 955, 959, 972, 973, 1031, 1059, 1086, 1095, 1130, 1150, 1206, 1226, 1245, 1315, 1346, 1413, 1473, 1478, 1513, 1666, 2174, 2240, 2244, 2251, 3048, 3114, 3138, 3141, 3145, 3148, 3229, 3242, 3465
Zero-point energy: 105.4 kcal/mol
Entropy at 298.15 K (vibrations below 60 cm^-1 counted as 60): 430.1 J/(mol K)
Rotational constants (GHz): 1.834, 0.890, 0.684

C#CC/C=C(\[SiH3])C1CC1, C8H12Si:

21
C8H12Si
C -0.34 3.65 -1.47
C -0.10 2.50 -1.73
C 0.19 1.09 -2.02
C -0.42 0.19 -0.98
C 0.24 -0.65 -0.16
Si 2.08 -0.93 -0.09
C -0.51 -1.46 0.86
C -1.78 -0.98 1.48
C -0.52 -1.00 2.29
H -0.55 4.67 -1.25
H 1.26 0.95 -2.09
H -0.23 0.84 -3.00
H -1.50 0.26 -0.89
H 2.62 -0.35 1.16
H 2.32 -2.39 -0.07
H 2.81 -0.35 -1.23
H -0.43 -2.53 0.72
H -2.54 -1.71 1.71
H -2.16 -0.01 1.19
H -0.05 -0.05 2.50
H -0.41 -1.75 3.07

Frequencies (harmonic, cm-1): 35, 62, 75, 88, 158, 208, 211, 297, 326, 361, 420, 473, 493, 641, 645, 653, 679, 705, 794, 828, 858, 878, 941, 945, 954, 961, 963, 972, 1032, 1053, 1082, 1116, 1136, 1147, 1204, 1228, 1245, 1316, 1362, 1397, 1472, 1478, 1512, 1678, 2175, 2245, 2248, 2255, 3041, 3107, 3133, 3140, 3142, 3151, 3230, 3243, 3465
Zero-point energy: 105.3 kcal/mol
Entropy at 298.15 K (vibrations below 60 cm^-1 counted as 60): 435.1 J/(mol K)
Rotational constants (GHz): 1.749, 0.850, 0.652

CNc1snnc1C(F)(F)F, C4H4F3N3S:

15
C4H4F3N3S
C -2.23 -1.03 0.25
N -0.91 -0.52 0.54
C -0.07 -0.17 -0.46
S -0.35 -0.54 -2.10
N 1.12 0.17 -2.61
N 1.76 0.64 -1.61
C 1.15 0.50 -0.41
C 1.84 1.01 0.80
F 1.00 1.02 1.86
F 2.89 0.26 1.15
F 2.29 2.25 0.64
H -2.85 -0.30 -0.29
H -2.15 -1.93 -0.36
H -2.72 -1.29 1.18
H -0.76 -0.08 1.43

Frequencies (harmonic, cm-1): 15, 96, 120, 154, 166, 216, 254, 320, 349, 408, 422, 480, 548, 557, 573, 586, 654, 721, 735, 821, 942, 1067, 1146, 1156, 1175, 1206, 1244, 1295, 1356, 1442, 1472, 1490, 1498, 1524, 1605, 3023, 3091, 3155, 3655
Zero-point energy: 58.2 kcal/mol
Entropy at 298.15 K (vibrations below 60 cm^-1 counted as 60): 421.2 J/(mol K)
Rotational constants (GHz): 1.473, 0.799, 0.571

NC(=O)/C=C/CC1CC1, C7H11NO:

20
C7H11NO
N 2.20 2.46 1.52
C 2.38 1.23 0.97
O 3.48 0.74 0.83
C 1.12 0.54 0.59
C 1.17 -0.67 0.03
C -0.02 -1.48 -0.41
C -1.36 -0.87 -0.10
C -1.93 0.15 -1.04
C -2.53 -1.23 -0.96
H 3.01 3.01 1.71
H 1.30 2.91 1.51
H 0.17 1.04 0.77
H 2.15 -1.10 -0.12
H 0.06 -2.47 0.05
H 0.06 -1.65 -1.49
H -1.56 -0.72 0.95
H -2.49 0.97 -0.63
H -1.35 0.39 -1.92
H -2.36 -1.90 -1.78
H -3.50 -1.33 -0.49

Frequencies (harmonic, cm-1): 49, 68, 111, 144, 179, 203, 234, 302, 358, 452, 550, 554, 660, 693, 776, 799, 839, 841, 904, 932, 953, 985, 1008, 1045, 1057, 1077, 1093, 1141, 1160, 1203, 1226, 1249, 1276, 1325, 1346, 1394, 1436, 1468, 1477, 1520, 1626, 1706, 1761, 3012, 3046, 3141, 3147, 3158, 3160, 3174, 3227, 3241, 3611, 3751
Zero-point energy: 107.0 kcal/mol
Entropy at 298.15 K (vibrations below 60 cm^-1 counted as 60): 410.0 J/(mol K)
Rotational constants (GHz): 4.161, 0.710, 0.630

NC(=O)/C=C\CC1CC1, C7H11NO:

20
C7H11NO
N -2.09 2.11 -1.89
C -1.28 1.43 -1.03
O -0.28 1.95 -0.56
C -1.73 0.04 -0.76
C -1.25 -0.76 0.19
C -0.18 -0.48 1.19
C 1.09 -1.22 0.85
C 2.41 -0.66 1.29
C 2.02 -0.63 -0.17
H -2.99 1.76 -2.15
H -1.89 3.08 -2.04
H -2.52 -0.34 -1.41
H -1.69 -1.76 0.25
H 0.04 0.59 1.22
H -0.52 -0.79 2.18
H 1.01 -2.30 0.85
H 2.39 0.28 1.83
H 3.19 -1.34 1.60
H 2.54 -1.29 -0.84
H 1.73 0.33 -0.59

Frequencies (harmonic, cm-1): 35, 65, 71, 163, 227, 231, 299, 360, 378, 441, 494, 572, 674, 718, 787, 807, 823, 842, 864, 911, 962, 988, 1019, 1038, 1056, 1084, 1090, 1138, 1164, 1206, 1226, 1260, 1298, 1310, 1327, 1420, 1467, 1473, 1488, 1518, 1626, 1695, 1751, 3033, 3126, 3138, 3142, 3146, 3154, 3164, 3229, 3243, 3608, 3748
Zero-point energy: 107.4 kcal/mol
Entropy at 298.15 K (vibrations below 60 cm^-1 counted as 60): 406.1 J/(mol K)
Rotational constants (GHz): 3.395, 0.920, 0.803